Vibrations (computed, gas phase, harmonic):

COC(=O)N1CCC(C#N)CC1, C8H12N2O2

Vibrational wavenumbers, cm⁻¹: 12, 85, 116, 131, 141, 163, 169, 271, 278, 333, 380, 404, 441, 505, 527, 546, 568, 636, 780, 808, 825, 833, 939, 960, 978, 997, 1039, 1069, 1108, 1125, 1168, 1186, 1190, 1223, 1240, 1267, 1298, 1318, 1328, 1334, 1370, 1383, 1404, 1416, 1461, 1485, 1491, 1493, 1496, 1499, 1511, 1519, 1769, 2292, 3023, 3027, 3029, 3051, 3054, 3068, 3106, 3108, 3151, 3153, 3168, 3178
Zero-point energy: 126.4 kcal/mol
Entropy at 298.15 K (vibrations below 60 cm^-1 counted as 60): 444.0 J/(mol K)
Rotational constants (GHz): 2.075, 0.500, 0.467

O=[N+]([O-])c1ccc([C@H]2O[C@H]2c2ccccc2)cc1, C14H11NO3

Vibrational wavenumbers, cm⁻¹: 12, 26, 44, 66, 87, 124, 168, 208, 265, 278, 326, 394, 408, 419, 426, 476, 507, 532, 547, 615, 626, 638, 669, 709, 712, 754, 765, 772, 843, 852, 864, 867, 894, 908, 929, 941, 985, 992, 1000, 1009, 1018, 1034, 1048, 1071, 1099, 1119, 1132, 1134, 1174, 1192, 1196, 1211, 1235, 1278, 1322, 1330, 1348, 1352, 1385, 1392, 1430, 1462, 1486, 1536, 1538, 1584, 1633, 1653, 1655, 1657, 3120, 3132, 3171, 3183, 3185, 3195, 3204, 3211, 3219, 3236, 3236
Zero-point energy: 139.3 kcal/mol
Entropy at 298.15 K (vibrations below 60 cm^-1 counted as 60): 504.9 J/(mol K)
Rotational constants (GHz): 0.686, 0.267, 0.230

O=[N+]([O-])c1ccc([C@H]2O[C@@H]2c2ccccc2)cc1, C14H11NO3

Vibrational wavenumbers, cm⁻¹: 30, 35, 42, 57, 76, 130, 147, 196, 259, 261, 351, 362, 397, 410, 418, 483, 506, 528, 532, 624, 626, 636, 680, 704, 710, 761, 765, 819, 843, 854, 862, 871, 880, 899, 918, 942, 987, 992, 1002, 1009, 1017, 1034, 1048, 1097, 1115, 1118, 1129, 1133, 1174, 1193, 1195, 1205, 1247, 1272, 1314, 1327, 1343, 1353, 1375, 1386, 1432, 1469, 1497, 1536, 1538, 1586, 1635, 1653, 1656, 1657, 3123, 3132, 3173, 3184, 3188, 3193, 3201, 3203, 3210, 3236, 3236
Zero-point energy: 139.3 kcal/mol
Entropy at 298.15 K (vibrations below 60 cm^-1 counted as 60): 509.9 J/(mol K)
Rotational constants (GHz): 1.542, 0.147, 0.145

O=C(CCO)c1ccc(B(O)O)c(OCc2cc[nH]n2)c1, C13H15BN2O5

Vibrational wavenumbers, cm⁻¹: 21, 25, 34, 40, 44, 60, 83, 98, 152, 154, 172, 203, 215, 245, 263, 283, 302, 350, 382, 422, 441, 454, 495, 524, 530, 535, 539, 553, 572, 625, 640, 648, 668, 684, 708, 711, 741, 755, 772, 776, 842, 864, 873, 898, 920, 947, 962, 988, 992, 1020, 1025, 1054, 1061, 1070, 1073, 1093, 1104, 1111, 1133, 1168, 1190, 1210, 1217, 1246, 1276, 1289, 1307, 1308, 1322, 1380, 1392, 1401, 1402, 1418, 1425, 1434, 1450, 1468, 1491, 1507, 1511, 1513, 1532, 1576, 1608, 1655, 1727, 3030, 3037, 3065, 3084, 3108, 3121, 3195, 3212, 3221, 3264, 3281, 3685, 3775, 3802, 3861
Zero-point energy: 177.4 kcal/mol
Entropy at 298.15 K (vibrations below 60 cm^-1 counted as 60): 603.8 J/(mol K)
Rotational constants (GHz): 0.338, 0.223, 0.146

CC(C)(C[N+](=O)[O-])c1nc(F)no1, C6H8FN3O3

Vibrational wavenumbers, cm⁻¹: 23, 52, 70, 141, 164, 184, 236, 273, 279, 300, 310, 370, 388, 434, 494, 556, 587, 638, 711, 740, 753, 794, 877, 932, 952, 963, 974, 1009, 1032, 1051, 1074, 1191, 1204, 1245, 1298, 1348, 1361, 1408, 1411, 1432, 1454, 1473, 1493, 1500, 1510, 1525, 1601, 1616, 1638, 3044, 3052, 3094, 3128, 3133, 3135, 3145, 3169
Zero-point energy: 97.2 kcal/mol
Entropy at 298.15 K (vibrations below 60 cm^-1 counted as 60): 453.6 J/(mol K)
Rotational constants (GHz): 1.317, 0.573, 0.498